**Electron affinities of radicals, calculated (gas phase, 298.15 K, machine-learned potential, ±0.5 kcal/mol)**

radical: anion; electron affinity (kcal/mol)
- [CH2]C(=O)c1ccnc([N+](=O)[O-])c1: [CH2-]C(=O)c1ccnc([N+](=O)[O-])c1; 64.9